**Calculated geometry (gas phase, Å, at the energy minimum)**

16
C7H8S
C -0.2675 -3.1711 -0.7931
H -0.9190 0.0660 -1.6237
H -1.2995 -2.1705 -2.3777
H 0.4607 -5.0454 0.2603
C -0.7377 -2.0102 -1.4679
H 0.5238 -1.2363 0.8014
C 0.1947 -0.4177 0.1743
S 0.1312 2.2741 -0.3582
C 0.1202 -4.1692 -0.2327
H 1.0072 1.0065 1.4995
C 0.1955 3.5003 0.9596
C -0.5199 -0.7502 -1.0344
H 0.1132 4.4741 0.4842
C 0.4793 0.8381 0.5689
H -0.6286 3.3685 1.6551
H 1.1464 3.4430 1.4844

Structure: C#C/C=C\C=C/SC

25
C9H13NO2
H -0.0839 1.9728 4.4174
C -1.9229 -0.7839 -0.6627
H -0.4428 1.4519 -0.1777
N 0.8620 -0.1707 -0.6149
C -0.9509 -1.3881 -1.6696
C 1.9974 -1.4765 -3.6047
H -1.4485 -1.5859 -2.6189
H -0.5503 -2.3305 -1.2938
H 1.1505 2.7626 3.3954
H -2.7229 -1.4910 -0.4426
O -0.0252 1.2907 2.5224
C 1.2022 -1.0074 -2.8303
C -0.0355 0.5309 0.2810
H 2.7017 -1.8904 -4.2823
O 1.9547 1.1640 1.4749
H -1.8961 0.1425 1.2952
C -1.2125 -0.3736 0.6239
H -2.3942 0.0997 -1.1041
H 1.7271 0.3428 -0.7232
H -0.8288 -1.2556 1.1404
C 0.2264 -0.4396 -1.9006
C 0.6720 1.8220 3.6557
C 0.7607 1.0072 1.4756
H 1.4284 1.1202 3.9955
H -0.1685 0.4861 -2.3520

Structure: C#C[C@H]1CCC[C@@H](C(=O)OC)N1

20
C9H9FO
C 0.9988 -1.2800 -1.3094
O 0.4825 -3.2459 -2.5947
C 0.4632 -1.9053 -2.3565
H 0.4429 0.6450 -2.0039
F -1.9647 1.7813 3.4446
H 1.4997 -1.8570 -0.5380
C -0.0134 1.9312 2.1470
C 0.6935 1.5284 1.0175
H 1.6786 1.9382 0.8363
C 0.9191 0.2048 -1.1242
H -2.8219 0.0892 1.6977
C 0.1564 0.6124 0.1166
H -1.5371 -0.6312 -0.3112
H 0.9599 -3.6798 -1.8827
H 1.9227 0.6312 -1.0690
C -1.1129 0.0919 0.3727
H 0.3949 2.6407 2.8511
C -1.8374 0.4820 1.4917
C -1.2699 1.3991 2.3587
H -0.0551 -1.3760 -3.1442

Structure: O/C=C/Cc1ccc(F)cc1

20
C9H9FO
O 1.3735 0.8847 -2.0768
H -0.6982 3.1710 -0.8076
C 0.6969 -0.6994 1.3929
F -0.7624 -3.9327 0.7446
C -0.0663 0.1203 0.5606
C 0.5327 1.9379 -1.9093
H 1.1776 1.8117 0.9113
H 1.3671 0.3432 -1.2801
H 1.0547 -2.7094 2.1091
C -0.5330 -2.6108 0.6835
C 0.1611 1.6197 0.5551
C 0.4700 -2.0699 1.4650
H -1.6449 0.1499 -0.8886
C -1.3027 -1.8364 -0.1653
H -0.5015 2.0702 1.2955
C -1.0608 -0.4689 -0.2213
H 1.4778 -0.2602 2.0004
H 0.3812 2.4747 -2.8337
H -2.0687 -2.3014 -0.7676
C -0.0540 2.3055 -0.7676

Structure: O/C=C\Cc1ccc(F)cc1